Tautomeric equilibria, calculated (isolated molecules, 298.15 K, ±0.02 eV):

tautomer A	tautomer B	ΔH (A to B) (eV)	ΔG (A to B) (eV)	B at equilibrium (%)
CN(C)c1cccc(CC=C(N)O)c1	CN(C)c1cccc(CCC(N)=O)c1	-1.030	-1.028	>99
CN(C)c1cccc(CCC(=N)O)c1	CN(C)c1cccc(CCC(N)=O)c1	-0.523	-0.538	>99
C=C(O)c1nn[nH]n1	CC(=O)c1nn[nH]n1	-0.326	-0.363	>99
CC(=O)c1nnn[nH]1	CC(=O)c1nn[nH]n1	0.088	0.093	3
COOCCCC=[N+]([O-])O	COOCCCC[N+](=O)[O-]	-0.497	-0.455	>99
C=CCCCCOC(=C)O	C=CCCCCOC(C)=O	-1.123	-1.139	>99
CS(=O)(=O)CN=C(O)OCN	CS(=O)(=O)CNC(=O)OCN	-0.753	-0.777	>99
CCC1CCCC(=C(C)O)N1	CCC1CCCC(C(C)=O)N1	-0.294	-0.294	>99
C=C(O)C1CCCC(CC)N1	CCC1CCCC(C(C)=O)N1	-0.483	-0.514	>99
N=c1cc[nH]c(C(N)=O)c1	NC(=O)c1cc(N)ccn1	-0.752	-0.735	>99
N=C(O)c1cc(=N)cc[nH]1	NC(=O)c1cc(N)ccn1	-1.388	-1.401	>99
N=C(O)c1cc(N)ccn1	NC(=O)c1cc(N)ccn1	-0.495	-0.522	>99
CN(C)CNC(O)=NCC#N	CN(C)CNC(=O)NCC#N	-0.633	-0.651	>99
CN(C)CN=C(O)NCC#N	CN(C)CNC(=O)NCC#N	-0.519	-0.544	>99